Calculated positions (pm), relaxed molecules. Atoms in no particular order

atom x y z
C1 40.8 -13.5 185.1
C2 218.3 80.4 -258.7
F3 63.6 112.3 381.5
C4 -145.5 14.9 338.0
C5 -171.3 -115.9 136.7
C6 -224.1 -62.8 254.2
H7 143.7 8.5 160.4
C8 19.3 -147.0 -26.6
C9 -12.3 147.9 -264.4
C10 54.9 -38.4 -125.3
C11 -38.7 -91.8 101.3
C12 186.1 -20.6 -168.3
C13 -14.0 37.5 301.1
H14 -146.1 35.3 -140.3
H15 320.7 92.9 -291.0
H16 -53.0 -215.3 -71.6
H17 108.7 -205.2 -4.1
H18 -183.6 57.3 429.7
H19 -233.4 -176.6 72.3
H20 -90.0 213.3 -301.4
H21 263.6 -86.3 -131.1
H22 144.1 243.4 -376.9
H23 -327.2 -82.1 280.4
C24 119.2 164.8 -306.9
C25 -44.0 47.3 -174.1

Bonds of each atom but hydrogen, with their lengths:
C1: H7 108.1, C11 139.5, C13 138.1
C2: C12 139.3, H15 108.1, C24 138.8
F3: C13 134.5
C4: C6 138.7, C13 138.4, H18 108.0
C5: C6 139.3, C11 139.3, H19 108.1
C6: C4 138.7, C5 139.3, H23 108.1
C8: C10 151.0, C11 150.9, H16 109.2, H17 109.0
C9: H20 108.1, C24 139.2, C25 138.9
C10: C8 151.0, C12 139.2, C25 139.7
C11: C1 139.5, C5 139.3, C8 150.9
C12: C2 139.3, C10 139.2, H21 108.2
C13: C1 138.1, F3 134.5, C4 138.4
C24: C2 138.8, C9 139.2, H22 108.2
C25: C9 138.9, C10 139.7, H14 108.2

Aromatic bonds: C1:C11, C1:C13, C2:C12, C2:C24, C4:C6, C4:C13, C5:C6, C5:C11, C9:C24, C9:C25, C10:C12, C10:C25

SMILES: Fc1cccc(Cc2ccccc2)c1

Atoms in the order of the SMILES: F3, C13, C4, C6, C5, C11, C8, C10, C25, C9, C24, C2, C12, C1

atom x y z
H1 -46.8 360.8 -57.5
C2 86.6 -40.7 -42.2
H3 20.9 -26.1 164.0
S4 -3.9 186.8 86.6
C5 -9.4 9.0 65.0
H6 177.4 -196.5 73.0
O7 -202.8 -26.3 -70.9
C8 -44.7 252.9 -71.7
H9 -56.9 -267.2 -87.1
H10 32.9 225.7 -142.8
O11 -109.3 220.3 178.1
N12 -4.0 -263.7 -0.8
H13 16.5 -359.1 25.5
H14 178.4 18.1 -40.1
H15 39.7 -27.6 -139.9
C16 -153.5 -31.7 39.2
H17 -141.8 215.7 -102.6
H18 -211.8 -62.4 126.9
H19 182.1 -223.5 -100.9
O20 131.5 222.9 116.7
C21 119.3 -187.4 -18.9

Bonds of each atom but hydrogen, with their lengths:
C2: C5 152.2, H14 109.0, H15 109.2, C21 152.1
S4: C5 179.2, C8 176.3, O11 143.5, O20 143.3
C5: C2 152.2, H3 109.3, S4 179.2, C16 151.9
O7: C16 120.8
C8: H1 108.9, S4 176.3, H10 108.7, H17 108.5
O11: S4 143.5
N12: H9 101.3, H13 101.1, C21 146.1
C16: C5 151.9, O7 120.8, H18 109.7
O20: S4 143.3
C21: C2 152.1, H6 109.1, N12 146.1, H19 109.4

Double bonds: S4=O11, S4=O20, O7=C16

SMILES: CS(=O)(=O)[C@@H](C=O)CCN

Atoms in the order of the SMILES: C8, S4, O11, O20, C5, C16, O7, C2, C21, N12